## Computed conformers (gas phase, atoms numbered as in the SMILES, hydrogens last, from a machine-learned potential, ±0.1 kcal/mol)

### COC(=O)[C@@]1(C(=O)OCS)N[C@H](C(C)(C)C)[C@@H](F)[C@@H]1S(N)(=O)=O

conformer,shape,relative energy (kcal/mol)
1,C1-O2-C3-O4 -3°; O2-C3-C5-C6 -70°; C3-C5-C6-O7 149°; C5-C6-O8-C9 -169°; C6-O8-C9-S10 -176°; hydrogen bond N21-H···O7 2.14 Å,0.00
2,C1-O2-C3-O4 -1°; O2-C3-C5-C6 -61°; C3-C5-C6-O7 -66°; C5-C6-O8-C9 173°; C6-O8-C9-S10 -108°; hydrogen bond N21-H···O7 2.11 Å,2.27
3,C1-O2-C3-O4 4°; O2-C3-C5-C6 86°; C3-C5-C6-O7 -36°; C5-C6-O8-C9 169°; C6-O8-C9-S10 -174°; hydrogen bond N21-H···O7 2.06 Å,2.58
4,C1-O2-C3-O4 -2°; O2-C3-C5-C6 -66°; C3-C5-C6-O7 147°; C5-C6-O8-C9 -177°; C6-O8-C9-S10 109°,2.70
5,C1-O2-C3-O4 -2°; O2-C3-C5-C6 138°; C3-C5-C6-O7 133°; C5-C6-O8-C9 -172°; C6-O8-C9-S10 -82°; hydrogen bond N11-H···O7 2.18 Å,3.26

### COC(=O)[C@@]1(C(=O)OCS)N[C@H](C(C)(C)C)[C@@H](F)[C@H]1S(N)(=O)=O

conformer,shape,relative energy (kcal/mol)
1,C1-O2-C3-O4 9°; O2-C3-C5-C6 -147°; C3-C5-C6-O7 -122°; C5-C6-O8-C9 174°; C6-O8-C9-S10 -77°; hydrogen bond N21-H···O4 2.19 Å,0.00
2,C1-O2-C3-O4 -7°; O2-C3-C5-C6 49°; C3-C5-C6-O7 -143°; C5-C6-O8-C9 176°; C6-O8-C9-S10 77°; hydrogen bond N11-H···O4 2.21 Å,1.72
3,C1-O2-C3-O4 -8°; O2-C3-C5-C6 48°; C3-C5-C6-O7 -141°; C5-C6-O8-C9 171°; C6-O8-C9-S10 -76°; hydrogen bond N11-H···O4 2.23 Å,1.90
4,C1-O2-C3-O4 -5°; O2-C3-C5-C6 62°; C3-C5-C6-O7 20°; C5-C6-O8-C9 -173°; C6-O8-C9-S10 78°,2.86
5,C1-O2-C3-O4 -9°; O2-C3-C5-C6 46°; C3-C5-C6-O7 57°; C5-C6-O8-C9 -180°; C6-O8-C9-S10 -76°,3.71

### CC(C)COCCCO

conformer,shape,relative energy (kcal/mol)
1,C1-C2-C4-O5 -173°; C2-C4-O5-C6 -178°; C4-O5-C6-C7 -178°; O5-C6-C7-C8 -59°; C6-C7-C8-O9 72°; hydrogen bond O9-H···O5 1.97 Å,0.00
2,C1-C2-C4-O5 64°; C2-C4-O5-C6 180°; C4-O5-C6-C7 -180°; O5-C6-C7-C8 -60°; C6-C7-C8-O9 72°; hydrogen bond O9-H···O5 1.97 Å,0.24
3,C1-C2-C4-O5 -178°; C2-C4-O5-C6 -77°; C4-O5-C6-C7 -180°; O5-C6-C7-C8 -60°; C6-C7-C8-O9 72°; hydrogen bond O9-H···O5 1.97 Å,0.73
4,C1-C2-C4-O5 -178°; C2-C4-O5-C6 177°; C4-O5-C6-C7 -81°; O5-C6-C7-C8 -59°; C6-C7-C8-O9 68°; hydrogen bond O9-H···O5 2.00 Å,1.00

### CSC/C=C/C(=O)CS

conformer,shape,relative energy (kcal/mol)
1,C1-S2-C3-C4 -67°; S2-C3-C4-C5 108°; C4-C5-C6-O7 1°; C5-C6-C8-S9 -69°; C6-C8-S9-H19 -61°,0.00
2,C1-S2-C3-C4 -63°; S2-C3-C4-C5 113°; C4-C5-C6-O7 -178°; C5-C6-C8-S9 80°; C6-C8-S9-H19 61°,0.06
3,C1-S2-C3-C4 -67°; S2-C3-C4-C5 114°; C4-C5-C6-O7 0°; C5-C6-C8-S9 69°; C6-C8-S9-H19 59°,0.36
4,C1-S2-C3-C4 -68°; S2-C3-C4-C5 111°; C4-C5-C6-O7 -180°; C5-C6-C8-S9 179°; C6-C8-S9-H19 0°,0.50
5,C1-S2-C3-C4 -68°; S2-C3-C4-C5 112°; C4-C5-C6-O7 -179°; C5-C6-C8-S9 -179°; C6-C8-S9-H19 180°,1.67

### CSC/C=C\C(=O)CS

conformer,shape,relative energy (kcal/mol)
1,C1-S2-C3-C4 -69°; S2-C3-C4-C5 107°; C4-C5-C6-O7 -10°; C5-C6-C8-S9 180°; C6-C8-S9-H19 1°,0.00
2,C1-S2-C3-C4 -71°; S2-C3-C4-C5 104°; C4-C5-C6-O7 4°; C5-C6-C8-S9 74°; C6-C8-S9-H19 -74°,0.51
3,C1-S2-C3-C4 -69°; S2-C3-C4-C5 104°; C4-C5-C6-O7 3°; C5-C6-C8-S9 70°; C6-C8-S9-H19 -157°,1.64
4,C1-S2-C3-C4 -70°; S2-C3-C4-C5 108°; C4-C5-C6-O7 -13°; C5-C6-C8-S9 -61°; C6-C8-S9-H19 167°,1.88

### Cc1c(Cl)[nH]c(C(C)(C)C)c1/C=N/OCC(=O)c1ccccc1

conformer,shape,relative energy (kcal/mol)
1,N5-C6-C7-C8 119°; C6-C11-C12-N13 4°; C12-N13-O14-C15 -180°; N13-O14-C15-C16 -56°; O14-C15-C16-O17 139°,0.00
2,N5-C6-C7-C8 6°; C6-C11-C12-N13 -25°; C12-N13-O14-C15 162°; N13-O14-C15-C16 51°; O14-C15-C16-O17 -140°,0.01
3,N5-C6-C7-C8 3°; C6-C11-C12-N13 172°; C12-N13-O14-C15 179°; N13-O14-C15-C16 52°; O14-C15-C16-O17 -143°,0.33
4,N5-C6-C7-C8 0°; C6-C11-C12-N13 -178°; C12-N13-O14-C15 -173°; N13-O14-C15-C16 -158°; O14-C15-C16-O17 -126°,1.99
5,N5-C6-C7-C8 0°; C6-C11-C12-N13 -179°; C12-N13-O14-C15 -177°; N13-O14-C15-C16 -177°; O14-C15-C16-O17 1°,2.78